Conformers (computed, isolated molecules, atoms numbered as in the SMILES, hydrogens last, from a machine-learned potential, ±0.4 kJ/mol)

O=C(O)/C(=N/O)[C@H]1CCCC[C@H]1C(F)(F)F:

| conformer | shape | energy above the lowest (kJ/mol) |
| --- | --- | --- |
| 1 | O1-C2-O3-H17 179°; O1-C2-C4-N5 -180°; C4-N5-O6-H18 -178°; C2-C4-C7-C8 148°; C11-C12-C13-F14 -55°; C4 on C7 equatorial; C13 on C12 axial; hydrogen bond O3-H···N5 1.99 Å | 0.0 |
| 2 | O1-C2-O3-H17 -178°; O1-C2-C4-N5 178°; C4-N5-O6-H18 -179°; C2-C4-C7-C8 -31°; C11-C12-C13-F14 -175°; C4 on C7 equatorial; C13 on C12 axial; hydrogen bond O3-H···N5 1.97 Å | 0.5 |
| 3 | O1-C2-O3-H17 178°; O1-C2-C4-N5 -174°; C4-N5-O6-H18 178°; C2-C4-C7-C8 -70°; C11-C12-C13-F14 -60°; C4 on C7 axial; C13 on C12 equatorial; hydrogen bond O3-H···N5 1.95 Å | 3.8 |

O=C(O)/C(=N/O)[C@H]1CCCC[C@@H]1C(F)(F)F:

| conformer | shape | energy above the lowest (kJ/mol) |
| --- | --- | --- |
| 1 | O1-C2-O3-H17 179°; O1-C2-C4-N5 -175°; C4-N5-O6-H18 179°; C2-C4-C7-C8 -70°; C11-C12-C13-F14 -65°; C4 on C7 equatorial; C13 on C12 equatorial; hydrogen bond O3-H···N5 2.00 Å | 0.0 |
| 2 | O1-C2-O3-H17 -179°; O1-C2-C4-N5 176°; C4-N5-O6-H18 -179°; C2-C4-C7-C8 108°; C11-C12-C13-F14 177°; C4 on C7 equatorial; C13 on C12 equatorial; hydrogen bond O3-H···N5 2.00 Å | 6.3 |
| 3 | O1-C2-O3-H17 0°; O1-C2-C4-N5 -162°; C4-N5-O6-H18 178°; C2-C4-C7-C8 -77°; C11-C12-C13-F14 55°; C4 on C7 equatorial; C13 on C12 equatorial | 7.9 |
| 4 | O1-C2-O3-H17 0°; O1-C2-C4-N5 172°; C4-N5-O6-H18 -179°; C2-C4-C7-C8 107°; C11-C12-C13-F14 56°; C4 on C7 equatorial; C13 on C12 equatorial | 13.6 |